**Calculated conformers (gas phase, atoms numbered as in the SMILES, hydrogens last, from a machine-learned potential, ±0.004 eV)**

CC(=O)O[C@H](C[SiH3])C(C)C:

conformer: shape | energy above the lowest (eV)
1: C1-C2-O4-C5 179°; C2-O4-C5-C6 -81°; O4-C5-C6-Si7 -178°; O4-C5-C8-C9 64° | 0.000
2: C1-C2-O4-C5 180°; C2-O4-C5-C6 -152°; O4-C5-C6-Si7 52°; O4-C5-C8-C9 63° | 0.019
3: C1-C2-O4-C5 179°; C2-O4-C5-C6 -80°; O4-C5-C6-Si7 -59°; O4-C5-C8-C9 176° | 0.020
4: C1-C2-O4-C5 179°; C2-O4-C5-C6 -96°; O4-C5-C6-Si7 65°; O4-C5-C8-C9 61° | 0.021
5: C1-C2-O4-C5 -177°; C2-O4-C5-C6 -94°; O4-C5-C6-Si7 65°; O4-C5-C8-C9 64° | 0.036

CC(=O)O[C@H](C[SiH3])C1CCC1:

1: C1-C2-O4-C5 178°; C2-O4-C5-C6 -76°; O4-C5-C6-Si7 -40°; O4-C5-C8-C9 -171° | 0.000
2: C1-C2-O4-C5 -180°; C2-O4-C5-C6 -81°; O4-C5-C6-Si7 175°; O4-C5-C8-C9 -59° | 0.024
3: C1-C2-O4-C5 179°; C2-O4-C5-C6 -132°; O4-C5-C6-Si7 62°; O4-C5-C8-C9 -52° | 0.034
4: C1-C2-O4-C5 178°; C2-O4-C5-C6 -75°; O4-C5-C6-Si7 -34°; O4-C5-C8-C9 51° | 0.039
5: C1-C2-O4-C5 -179°; C2-O4-C5-C6 -141°; O4-C5-C6-Si7 -58°; O4-C5-C8-C9 -73° | 0.047

CC(=O)O[C@H](C[SiH3])[C@H]1CO1:

1: C1-C2-O4-C5 -180°; C2-O4-C5-C6 -82°; O4-C5-C6-Si7 179°; O4-C5-C8-C9 -145° | 0.000
2: C1-C2-O4-C5 -176°; C2-O4-C5-C6 -94°; O4-C5-C6-Si7 64°; O4-C5-C8-C9 -146° | 0.013
3: C1-C2-O4-C5 178°; C2-O4-C5-C6 -81°; O4-C5-C6-Si7 177°; O4-C5-C8-C9 -11° | 0.044
4: C1-C2-O4-C5 177°; C2-O4-C5-C6 -79°; O4-C5-C6-Si7 -55°; O4-C5-C8-C9 -18° | 0.054
5: C1-C2-O4-C5 177°; C2-O4-C5-C6 -155°; O4-C5-C6-Si7 57°; O4-C5-C8-C9 86° | 0.056